Calculated isomers (gas phase, 298.15 K):

C14H28N2O2 (±1.2 kJ/mol):

isomer: ΔH relative to the lowest isomer listed (kJ/mol)
- CCC(C)(C)[C@@H]1[C@@H](NC)CCCCC[C@@H]1[N+](=O)[O-]: 0
- CCC(C)(C)[C@H]1[C@@H](NC)CCCCC[C@@H]1[N+](=O)[O-]: 4
- CCC(C)(C)[C@@H]1[C@@H](NC)CCCCC[C@H]1[N+](=O)[O-]: 18
- CCC(C)(C)[C@@H]1[C@H](NC)CCCCC[C@@H]1[N+](=O)[O-]: 19

C10H16O2S (±1 kJ/mol):

- C[C@@H]1CCC[C@@H]2CCS[C@@]21C(=O)O: 0
- C[C@@H]1CCC[C@H]2CCS[C@]21C(=O)O: 12
- C[C@@H]1CCC[C@@H]2CCS[C@]21C(=O)O: 15
- C[C@@H]1CCC[C@H]2CCS[C@@]21C(=O)O: 18

C14H13F3 (±3 kJ/mol):

- FC(F)(F)c1ccc(C2=C[C@@H]3CC[C@H]2C3)cc1: 0
- C=C[C@@H]1CCC=C1c1ccc(C(F)(F)F)cc1: 34
- C=CCC(=C)/C=C/c1ccc(C(F)(F)F)cc1: 89
- C=CCCC=C=Cc1ccc(C(F)(F)F)cc1: 149
- FC(F)(F)c1ccc(C=C=CC2CCC2)cc1: 165
- FC(F)(F)c1ccc(C#CCC2CCC2)cc1: 169

C6H7N3O (±1.9 kJ/mol):

- NC(=O)c1cc(N)ccn1: 0
- c1nnnc2c1OCCC2: 286
- c1coc(N2CCN=N2)c1: 329

C13H14ClNO (±1.1 kJ/mol):

- CC(=O)N/C=C(/c1ccc(Cl)cc1)C1CC1: 0
- CC(=O)N/C=C(\c1ccc(Cl)cc1)C1CC1: 6

C6H12F3NOSi (±0.9 kJ/mol):

- C[Si](C)(C)[N@@]1C[C@H]1OC(F)(F)F: 0
- C[Si](C)(C)[N@@]1C[C@@H]1OC(F)(F)F: 0

C9H10S2 (±0.9 kJ/mol):

- C=C(/C=C/SC)c1cccs1: 0
- C=C(/C=C\SC)c1cccs1: 3

C9H8N8OS (±3 kJ/mol):

- N[C@@H](NC(=O)c1cnc2nc[nH]c2n1)c1ncns1: 0
- NCn1nnc2cc(NC(=O)c3nncs3)ncc21: 183
- CNc1nnc(NC(=O)c2cn[nH]n2)c2ncsc12: 185